Geometry, calculated (gas phase, Å, at the energy minimum):

21
C7H10N2OS
C 1.968 0.470 0.786
O -2.628 -0.671 -0.553
H 3.629 -1.634 0.682
H 2.226 -2.605 -1.692
H 0.788 2.326 1.098
C 1.724 -0.801 0.353
C 0.807 1.292 0.789
H -3.907 2.206 0.334
C -2.679 0.496 -0.213
C 2.711 -1.917 0.168
S 0.059 -1.020 -0.060
H -4.090 1.622 -1.327
H 2.350 -2.827 0.648
N 3.046 -2.252 -1.216
H 2.946 0.809 1.094
C -3.939 1.318 -0.293
H 3.316 -1.410 -1.710
H -1.675 2.125 0.513
N -1.578 1.161 0.247
C -0.298 0.617 0.352
H -4.778 0.694 0.001

Structure: CC(=O)Nc1ccc(CN)s1

18
C6H6N2O3S
N -2.777 -0.314 -2.561
N 0.974 0.066 0.945
O -2.887 0.842 -2.960
C -1.791 -0.558 -1.554
H -0.086 -2.457 0.557
H -2.024 -2.675 -1.245
C -0.028 -0.345 0.079
C -0.481 -1.640 -0.028
S -0.839 0.753 -0.975
C 2.562 1.558 2.016
H 3.506 1.309 1.532
C 1.438 1.354 1.039
H 2.584 2.604 2.304
H 2.451 0.934 2.901
O -3.441 -1.263 -2.953
H 1.381 -0.641 1.533
C -1.511 -1.764 -0.983
O 0.969 2.239 0.352

Structure: CC(=O)Nc1ccc([N+](=O)[O-])s1

15
C6H5BrO2S
H -2.122 1.302 -2.425
H 1.490 -2.078 2.584
H -1.228 2.695 -1.836
C 0.530 -0.316 -0.068
C 2.343 -1.799 0.631
C 1.422 -1.616 1.612
S 1.964 -0.936 -0.807
C -1.358 1.087 -0.452
H -2.862 2.370 -1.205
C 0.358 -0.750 1.213
O -1.814 0.935 0.643
H -0.472 -0.475 1.837
O -0.200 0.507 -0.887
Br 3.886 -2.847 0.710
C -1.938 1.922 -1.551

Structure: CC(=O)Oc1ccc(Br)s1

18
C7H6O4S
O 3.836 -1.899 0.093
H -3.026 3.696 -0.180
C 2.712 -2.338 0.106
C 1.501 -1.524 0.075
H 3.297 -4.102 0.169
O -2.695 1.153 -0.063
C -0.725 -0.843 0.042
H -0.097 -2.961 0.128
C -1.971 3.450 -0.158
H -1.494 3.908 0.705
C -0.056 0.352 -0.005
C 0.192 -1.923 0.088
O -0.483 1.650 -0.060
H -1.794 -0.937 0.043
C -1.816 1.963 -0.089
S 1.656 0.187 0.006
H -1.476 3.827 -1.050
O 2.440 -3.658 0.151

Structure: CC(=O)Oc1ccc(C(=O)O)s1

24
C9H12O2S
C -0.721 4.741 -0.380
H 1.907 -3.584 -1.210
H -0.151 -3.269 0.137
C 1.514 -2.710 1.362
H 2.304 -1.957 1.393
H 2.211 -1.846 -1.175
H -2.177 -1.811 0.253
C -0.714 3.276 -0.685
C -1.472 -0.993 0.272
C 1.429 -2.606 -1.147
H -1.620 4.992 0.179
H 0.135 4.988 0.244
H -0.685 5.301 -1.307
O -0.680 2.768 -1.766
H -2.863 0.747 0.401
C -0.762 1.189 0.364
C 0.619 -2.493 0.143
H 1.988 -3.691 1.318
C -0.122 -1.191 0.224
H 0.945 -2.639 2.287
C -1.850 0.379 0.353
S 0.722 0.319 0.276
H 0.797 -2.470 -2.023
O -0.754 2.560 0.487

Structure: CC(=O)Oc1ccc(C(C)C)s1

19
C7H8O3S
H -2.642 -3.053 -0.461
C -0.343 -1.996 -0.265
H -0.213 -3.955 0.596
H 1.222 4.656 0.927
H 0.354 -1.822 -2.288
S -0.499 -0.941 1.093
C 0.178 -1.337 -1.339
C 0.717 3.789 1.337
H 1.179 3.487 2.273
H -0.326 4.025 1.541
H 0.887 0.719 -1.813
O 1.266 2.715 -0.749
C 0.150 0.375 0.186
C 0.472 0.038 -1.095
C 0.789 2.667 0.348
C -0.759 -3.427 -0.184
O 0.214 1.552 0.888
O -2.130 -3.594 0.144
H -0.517 -3.899 -1.141

Structure: CC(=O)Oc1ccc(CO)s1